**Electron affinities of radicals (computed, gas phase, 298.15 K, from a machine-learned potential, ±0.02 eV)**

radical: anion, electron affinity (eV)
C=CC=C(C=O)C([NH])=O: C=CC=C(C=O)C([NH-])=O, 3.356